**Electron affinities of radicals (calculated, isolated molecules, 298.15 K, ±0.5 kcal/mol)**

| radical | anion | electron affinity (kcal/mol) |
| --- | --- | --- |
| COCN[CH]C(=O)O | COCN[CH-]C(=O)O | 28.8 |
| CSN[CH]C(=O)O | CSN[CH-]C(=O)O | 36.0 |
| COC(=O)N[CH]C(=O)O | COC(=O)N[CH-]C(=O)O | 38.3 |
| COC(=O)[N]CC(=O)O | COC(=O)[N-]CC(=O)O | 82.8 |
| CONCC([O])=O | CONCC(=O)[O-] | 85.6 |
| COC(=O)NCC([O])=O | COC(=O)NCC(=O)[O-] | 92.4 |